Heats of reaction, computed (gas phase, 298.15 K, from a machine-learned potential, ±0.6 kcal/mol)

| reaction | type | reaction enthalpy (kcal/mol) |
| --- | --- | --- |
| C#CC1CC(C=O)CO1 + chlorine (ClCl) → C#CC1(Cl)CC(C=O)CO1 + hydrogen chloride (Cl) | chlorination of a saturated carbon | -31.1 |
| C#CC1CC(CO)CO1 + hydrogen ([H][H]) → C=CC1CC(CO)CO1 | hydrogenation of the C#C bond to C=C | -42.5 |
| C#CC1CC(Cl)CO1 + chlorine (ClCl) → C#CC1CC(Cl)C(Cl)O1 + hydrogen chloride (Cl) | chlorination of a saturated carbon | -33.6 |
| C#CC1CC(F)CO1 + chlorine (ClCl) → C#CC1CC(F)C(Cl)O1 + hydrogen chloride (Cl) | chlorination of a saturated carbon | -33.0 |
| C#CC1CC(N)CO1 + chlorine (ClCl) → C#CC1OCC(N)C1Cl + hydrogen chloride (Cl) | chlorination of a saturated carbon | -29.7 |
| C#CC1CC(OC(C)=O)CO1 + chlorine (ClCl) → C#CC1OCC(OC(C)=O)C1Cl + hydrogen chloride (Cl) | chlorination of a saturated carbon | -27.1 |
| C#CC1CC(OC)CO1 + methane (C) → acetylene (C#C) + COC1COC(C)C1 | exchange of groups with methane | 2.6 |
| C#CC1CC(S(C)(=O)=O)CO1 + methane (C) → acetylene (C#C) + CC1CC(S(C)(=O)=O)CO1 | exchange of groups with methane | 2.2 |
| C#CC1CC(S)CO1 + chlorine (ClCl) → C#CC1OCC(S)C1Cl + hydrogen chloride (Cl) | chlorination of a saturated carbon | -28.9 |
| C#CC1CC([N+](=O)[O-])CO1 + 3 hydrogen ([H][H]) → C#CC1CC(N)CO1 + 2 water (O) | reduction of the nitro group with hydrogen | -104.5 |
| C#CC1CC(c2ccccc2)CO1 + methane (C) → acetylene (C#C) + CC1CC(c2ccccc2)CO1 | exchange of groups with methane | 3.3 |
| C#CC1COC(Br)C1 → C#CC1C=COC1 + hydrogen bromide (Br) | loss of hydrogen bromide | 18.6 |